Bond lengths and angles, computed (isolated molecules, atoms numbered as in the SMILES, hydrogens last)

NC[C@H]1C[C@H](C(=O)O)CCC1=O:

| bond | length (Å) |
| --- | --- |
| N1-C2 | 1.461 |
| C2-C3 | 1.522 |
| C3-C4 | 1.534 |
| C4-C5 | 1.532 |
| C5-C6 | 1.511 |
| C6=O7 | 1.204 |
| C6-O8 | 1.350 |
| C5-C9 | 1.525 |
| C9-C10 | 1.532 |
| C10-C11 | 1.508 |
| C11=O12 | 1.214 |
| C11-C3 | 1.520 |

| angle | value (degrees) |
| --- | --- |
| N1-C2-C3 | 110.8 |
| C2-C3-C4 | 112.5 |
| C2-C3-C11 | 112.0 |
| C4-C3-C11 | 110.0 |
| C3-C4-C5 | 112.1 |
| C4-C5-C6 | 111.7 |
| C4-C5-C9 | 110.8 |
| C6-C5-C9 | 111.4 |
| C5-C6-O7 | 126.2 |
| C5-C6-O8 | 111.9 |
| O7-C6-O8 | 122.0 |
| C5-C9-C10 | 112.2 |
| C9-C10-C11 | 112.0 |
| C10-C11-O12 | 122.2 |

NC[C@H]1C[C@@H](C(=O)O)CCC1=O:

| bond | length (Å) |
| --- | --- |
| N1-C2 | 1.460 |
| C2-C3 | 1.518 |
| C3-C4 | 1.533 |
| C4-C5 | 1.522 |
| C5-C6 | 1.507 |
| C6=O7 | 1.203 |
| C6-O8 | 1.351 |
| C5-C9 | 1.534 |
| C9-C10 | 1.530 |
| C10-C11 | 1.511 |
| C11=O12 | 1.213 |
| C11-C3 | 1.517 |

| angle | value (degrees) |
| --- | --- |
| N1-C2-C3 | 110.6 |
| C2-C3-C4 | 112.1 |
| C2-C3-C11 | 112.2 |
| C4-C3-C11 | 108.8 |
| C3-C4-C5 | 111.6 |
| C4-C5-C6 | 111.1 |
| C4-C5-C9 | 110.9 |
| C6-C5-C9 | 109.8 |
| C5-C6-O7 | 125.9 |
| C5-C6-O8 | 111.6 |
| O7-C6-O8 | 122.5 |
| C5-C9-C10 | 110.5 |
| C9-C10-C11 | 110.6 |
| C10-C11-O12 | 122.1 |

NC[C@H]1C[C@H](C(F)(F)F)CCC1=O:

| bond | length (Å) |
| --- | --- |
| N1-C2 | 1.452 |
| C2-C3 | 1.545 |
| C3-C4 | 1.532 |
| C4-C5 | 1.528 |
| C5-C6 | 1.509 |
| C6-F7 | 1.340 |
| C6-F8 | 1.339 |
| C6-F9 | 1.339 |
| C5-C10 | 1.526 |
| C10-C11 | 1.528 |
| C11-C12 | 1.513 |
| C12=O13 | 1.213 |
| C12-C3 | 1.513 |

| angle | value (degrees) |
| --- | --- |
| N1-C2-C3 | 115.9 |
| C2-C3-C4 | 111.9 |
| C2-C3-C12 | 108.7 |
| C4-C3-C12 | 112.3 |
| C3-C4-C5 | 112.4 |
| C4-C5-C6 | 110.6 |
| C4-C5-C10 | 110.4 |
| C6-C5-C10 | 110.9 |
| C5-C6-F7 | 112.2 |
| C5-C6-F8 | 111.7 |
| C5-C6-F9 | 111.6 |
| F7-C6-F8 | 107.1 |
| F7-C6-F9 | 107.0 |
| F8-C6-F9 | 107.0 |